Electron affinities of radicals, computed (isolated molecules, 298.15 K, ±0.03 eV)

radical: anion, electron affinity (eV)
[CH2]C(=O)c1cc(N(C)C)cc(S(C)(=O)=O)c1: [CH2-]C(=O)c1cc(N(C)C)cc(S(C)(=O)=O)c1, 2.374
[CH2]S(=O)(=O)c1cc(C(C)=O)cc(N(C)C)c1: [CH2-]S(=O)(=O)c1cc(C(C)=O)cc(N(C)C)c1, 2.495